# Calculated conformers (isolated molecules, atoms numbered as in the SMILES, hydrogens last, ±0.1 kcal/mol)

## C=C[C@@H](O/C=C\c1ccc(N)cc1)C(F)F

conformer: shape | energy above the lowest (kcal/mol)
1: C1-C2-C3-O4 126°; C2-C3-O4-C5 -72°; C3-O4-C5-C6 170°; C5-C6-C7-C8 -173°; C9-C10-N11-H25 -156° | 0.00
2: C1-C2-C3-O4 7°; C2-C3-O4-C5 -154°; C3-O4-C5-C6 -156°; C5-C6-C7-C8 5°; C9-C10-N11-H25 27° | 0.10
3: C1-C2-C3-O4 131°; C2-C3-O4-C5 -154°; C3-O4-C5-C6 -155°; C5-C6-C7-C8 2°; C9-C10-N11-H25 -157° | 0.60
4: C1-C2-C3-O4 -5°; C2-C3-O4-C5 -83°; C3-O4-C5-C6 156°; C5-C6-C7-C8 5°; C9-C10-N11-H25 155° | 0.61
5: C1-C2-C3-O4 126°; C2-C3-O4-C5 -71°; C3-O4-C5-C6 -180°; C5-C6-C7-C8 178°; C9-C10-N11-H25 -27° | 0.65

## C=C[C@@H](O/C=C/c1ccc(N)cc1)OC(C)=O

1: C1-C2-C3-O4 133°; C2-C3-O4-C5 -168°; C3-O4-C5-C6 1°; C5-C6-C7-C8 -161°; C9-C10-N11-H26 27° | 0.00
2: C1-C2-C3-O4 124°; C2-C3-O4-C5 -169°; C3-O4-C5-C6 -158°; C5-C6-C7-C8 -17°; C9-C10-N11-H26 28° | 0.09
3: C1-C2-C3-O4 125°; C2-C3-O4-C5 -167°; C3-O4-C5-C6 -166°; C5-C6-C7-C8 -16°; C9-C10-N11-H26 157° | 0.10
4: C1-C2-C3-O4 138°; C2-C3-O4-C5 -169°; C3-O4-C5-C6 180°; C5-C6-C7-C8 -19°; C9-C10-N11-H26 156° | 1.03
5: C1-C2-C3-O4 5°; C2-C3-O4-C5 -167°; C3-O4-C5-C6 -159°; C5-C6-C7-C8 22°; C9-C10-N11-H26 26° | 1.17